# Bond strengths (calculated, gas phase, 298.15 K, from a machine-learned potential, ±1.8 kJ/mol)

## O=CCC(O)Br

| bond | radicals formed | bond dissociation enthalpy (kJ/mol) |
| --- | --- | --- |
| C-C | [CH]=O (formyl radical) + [CH2]C(O)Br | 343 |
| C-C | [CH2]C=O + O[CH]Br | 343 |
| C-O | O=CC[CH]Br + [OH] (hydroxyl radical) | 409 |
| C-Br | O=CC[CH]O + [Br] (bromine atom) | 285 |
| C-H | O=[C]CC(O)Br + [H] (hydrogen atom) | 379 |
| C-H | O=C[CH]C(O)Br + [H] (hydrogen atom) | 376 |
| C-H | O=CC[C](O)Br + [H] (hydrogen atom) | 405 |
| O-H | [O]C(Br)CC=O + [H] (hydrogen atom) | 450 |

## O=CCC(O)CC(=O)O

| bond | radicals formed | bond dissociation enthalpy (kJ/mol) |
| --- | --- | --- |
| C-C | [CH]=O (formyl radical) + [CH2]C(O)CC(=O)O | 354 |
| C-C | [CH2]C=O + O=C(O)C[CH]O | 335 |
| C-O | O=CC[CH]CC(=O)O + [OH] (hydroxyl radical) | 409 |
| C-C | O=CC[CH]O + [CH2]C(=O)O | 350 |
| C-C | [CH2]C(O)CC=O + O=[C]O | 394 |
| C-O | O=[C]CC(O)CC=O + [OH] (hydroxyl radical) | 460 |
| C-H | O=[C]CC(O)CC(=O)O + [H] (hydrogen atom) | 375 |
| C-H | O=C[CH]C(O)CC(=O)O + [H] (hydrogen atom) | 385 |
| C-H | O=CC[C](O)CC(=O)O + [H] (hydrogen atom) | 394 |
| O-H | [O]C(CC=O)CC(=O)O + [H] (hydrogen atom) | 460 |
| C-H | O=CCC(O)[CH]C(=O)O + [H] (hydrogen atom) | 399 |
| O-H | [O]C(=O)CC(O)CC=O + [H] (hydrogen atom) | 463 |

## O=CCC(O)CO

| bond | radicals formed | bond dissociation enthalpy (kJ/mol) |
| --- | --- | --- |
| C-C | [CH]=O (formyl radical) + [CH2]C(O)CO | 359 |
| C-C | [CH2]C=O + O[CH]CO | 340 |
| C-O | O=CC[CH]CO + [OH] (hydroxyl radical) | 408 |
| C-C | O=CC[CH]O + [CH2]O | 357 |
| C-O | [CH2]C(O)CC=O + [OH] (hydroxyl radical) | 404 |
| C-H | O=[C]CC(O)CO + [H] (hydrogen atom) | 376 |
| C-H | O=C[CH]C(O)CO + [H] (hydrogen atom) | 389 |
| C-H | O=CC[C](O)CO + [H] (hydrogen atom) | 396 |
| O-H | [O]C(CO)CC=O + [H] (hydrogen atom) | 457 |
| C-H | O=CCC(O)[CH]O + [H] (hydrogen atom) | 398 |
| O-H | [O]CC(O)CC=O + [H] (hydrogen atom) | 445 |